# Geometry (computed, gas phase, Å, at the energy minimum)

23
C6H9F3O4S
S -0.4971 0.3577 -1.6726
H -0.3317 0.9339 0.6915
C -2.4244 -0.4473 0.7243
H 1.0547 2.1272 -1.2403
H -4.3426 -1.0791 1.3555
H -0.6587 2.6285 -1.0005
F 4.1069 1.1842 0.3116
H -2.9942 -2.0687 1.9781
F 3.6271 -0.5146 1.5500
F 3.7374 -0.7426 -0.5782
O 2.0785 0.4620 0.2903
O 0.5258 -0.4154 -2.4155
C 0.0395 2.0708 -1.6232
C -0.2144 0.0099 0.1294
C -3.3825 -1.5231 1.1215
C 1.1378 -0.6180 0.3455
H -0.0044 2.4290 -2.6484
O -2.6773 0.7177 0.5734
O -1.1754 -0.9521 0.5383
H -3.4880 -2.2275 0.2987
C 3.3652 0.0945 0.3871
H 1.1637 -1.0890 1.3267
H 1.3539 -1.3380 -0.4430
SMILES: CC(=O)O[C@@H](COC(F)(F)F)[S@@](C)=O